Conformers, computed (isolated molecules, atoms numbered as in the SMILES, hydrogens last, ±0.004 eV):

CN[C@@H](C=O)n1cnc2c(F)ccc(C#N)c21:

conformer: shape | energy above the lowest (eV)
1: C1-N2-C3-C4 177°; N2-C3-C4-O5 153°; N2-C3-N6-C7 114° | 0.000
2: C1-N2-C3-C4 -77°; N2-C3-C4-O5 142°; N2-C3-N6-C7 -94° | 0.042
3: C1-N2-C3-C4 170°; N2-C3-C4-O5 124°; N2-C3-N6-C7 -70° | 0.072
4: C1-N2-C3-C4 78°; N2-C3-C4-O5 7°; N2-C3-N6-C7 -91° | 0.118
5: C1-N2-C3-C4 151°; N2-C3-C4-O5 -36°; N2-C3-N6-C7 116° | 0.135

C=C(C)NC(=S)Nc1ccc(C#N)cc1:

1: C1-C2-N4-C5 -31°; C2-N4-C5-S6 174°; N4-C5-N7-C8 -179°; C5-N7-C8-C9 150° | 0.000
2: C1-C2-N4-C5 11°; C2-N4-C5-S6 -144°; N4-C5-N7-C8 31°; C5-N7-C8-C9 17° | 0.060
3: C1-C2-N4-C5 4°; C2-N4-C5-S6 8°; N4-C5-N7-C8 18°; C5-N7-C8-C9 -147° | 0.091
4: C1-C2-N4-C5 -147°; C2-N4-C5-S6 7°; N4-C5-N7-C8 13°; C5-N7-C8-C9 36° | 0.097

CC(C)[C@@H]1C(=O)NC(=O)[C@@H]1C:

conformer: shape; energy above the lowest (eV)
1: C1-C2-C4-C5 48°; 0.000
2: C1-C2-C4-C5 -58°; 0.052
3: C1-C2-C4-C5 -80°; 0.092
4: C1-C2-C4-C5 -171°; 0.098
5: C1-C2-C4-C5 -173°; 0.103

N#Cc1cccc(C(=O)OCC(=O)O)c1:

conformer: shape | energy above the lowest (eV)
1: C6-C7-C8-O9 2°; C7-C8-O10-C11 -176°; C8-O10-C11-C12 74°; O10-C11-C12-O13 4°; C11-C12-O14-H21 -179° | 0.000
2: C6-C7-C8-O9 177°; C7-C8-O10-C11 176°; C8-O10-C11-C12 -74°; O10-C11-C12-O13 -5°; C11-C12-O14-H21 179° | 0.009
3: C6-C7-C8-O9 -3°; C7-C8-O10-C11 179°; C8-O10-C11-C12 -70°; O10-C11-C12-O13 168°; C11-C12-O14-H21 -180° | 0.039
4: C6-C7-C8-O9 -177°; C7-C8-O10-C11 -179°; C8-O10-C11-C12 70°; O10-C11-C12-O13 -168°; C11-C12-O14-H21 180° | 0.048
5: C6-C7-C8-O9 179°; C7-C8-O10-C11 179°; C8-O10-C11-C12 -179°; O10-C11-C12-O13 0°; C11-C12-O14-H21 -180° | 0.061